## Geometry, calculated (gas phase, Å, at the energy minimum)

39
C14H15F4N3O3
C 1.3578 -0.2518 -2.4698
C 1.6176 1.3440 -0.5409
C -2.7000 -1.5632 0.8960
H 0.5764 -3.5664 -0.2753
N 0.8353 2.1396 0.1753
O 1.1729 -0.6211 2.0445
C 0.8253 0.0156 -3.8627
O 1.5747 -1.8037 -0.7321
F -0.6568 4.5941 0.3813
H 1.1706 0.9859 -4.2132
C -2.4940 -0.5150 1.7786
H -0.1851 -1.6001 -1.7673
H 2.4638 0.4151 3.1787
H -0.2623 0.0190 -3.8583
H 1.1788 -0.7555 -4.5411
N 0.9324 0.7801 -1.5389
H -3.6981 -1.8308 0.5830
F -2.6792 4.0851 0.9050
H -1.7417 -3.0843 -0.2817
C -0.3052 -1.9329 0.7936
O -1.5063 2.5848 -0.0832
C -0.3427 1.9847 -0.4539
H -3.3353 0.0477 2.1581
H 1.0636 1.3655 2.6335
C -1.5983 -2.2636 0.4107
C -0.1144 -0.8768 1.7009
H 2.4482 -0.2486 -2.4555
C -1.2075 -0.1682 2.1895
H -1.0719 0.6544 2.8736
F -1.0424 3.2382 2.0033
H 0.8803 0.1614 3.9446
C -1.4490 3.6160 0.7954
C 1.3920 0.3972 3.0102
F 1.2049 -2.5843 -2.8146
C 0.8806 -2.6395 0.2135
H 1.6222 -2.8629 0.9741
C 0.8995 -1.5867 -1.8998
H 2.6600 1.1468 -0.3625
N -0.3666 1.1802 -1.4929

Structure: COc1ccccc1CO[C@H](F)[C@@H](C)n1cnc(OC(F)(F)F)n1

44
C16H23NO2S2
H 3.8002 -1.4308 0.7360
H 2.7797 -0.2891 2.4250
C 0.6560 1.9853 -0.1684
H -1.1379 0.4349 1.3241
H 1.5135 1.2615 -1.9826
C 1.1428 -0.5930 3.7702
C -0.8178 -0.3591 -1.4637
H 1.6190 -0.0450 4.5710
H -1.4794 1.5596 -2.2165
H 1.6254 2.4300 0.0763
C 1.8028 -0.7287 2.5526
H -0.1969 3.0216 1.5046
C -0.0781 -1.9914 1.6760
C -0.7072 -1.8503 2.9087
H -2.1023 1.2372 -4.2962
H -0.1054 -2.7854 -0.3195
S -2.1253 2.3507 0.2645
C 3.0444 -1.0093 0.0716
C -0.1114 -1.1585 3.9565
H 2.9975 0.0723 0.2121
H -0.9971 -3.7401 0.8526
H 0.6429 1.0196 0.3405
C -0.4020 2.8899 0.4420
H -0.3764 3.8764 -0.0239
H 3.2985 -1.2282 -0.9602
C -0.5687 0.9622 -2.2302
H -2.9112 -0.1327 -1.1005
O 1.7807 -1.6094 0.2918
C -0.7550 -2.7209 0.5473
H 0.6205 2.7555 -2.1745
H -0.6226 -1.0578 4.9026
C 0.6038 1.7819 -1.6764
C -2.0164 -0.3628 -0.5136
H 0.0926 -0.6413 -0.9362
H -1.6976 -2.2705 3.0293
N -1.2434 0.7983 -4.5627
C 1.1986 -1.4324 1.5112
H -1.0883 0.5514 -5.5229
O 0.8295 0.1144 -3.9983
H -1.0002 -1.1580 -2.1853
C -0.2395 0.5957 -3.6691
H -2.8837 0.3718 1.2938
S -2.3778 -2.0649 0.0540
C -2.0069 0.5896 0.6866

Structure: COc1ccccc1CS[C@H]1CSCCC[C@@H](C(N)=O)C1

35
C13H19NOS
S 0.4922 0.3191 3.3184
C -2.6026 0.7739 -0.5978
H 1.1889 0.0178 1.0497
C 2.1708 -1.7579 -1.4177
H 2.4483 2.5979 -3.4301
H -1.3248 2.7804 -1.4294
H -1.8934 -1.4007 3.2868
H 2.7801 0.3139 -2.5927
C -0.2607 0.9443 -1.1775
C 0.9159 0.2462 -1.5323
C 0.5331 2.8330 -2.4924
H 2.0581 -2.7354 -0.9593
O 1.0134 -1.0286 -1.0626
C -0.9824 -0.0113 1.0155
H 0.2769 -1.7352 4.4370
C 1.6908 2.1456 -2.8064
H -0.3551 -2.0270 0.7111
C 0.3510 0.5211 1.5280
C -0.4281 2.2324 -1.6800
H 1.0811 -1.9599 2.8827
N -1.2473 0.2965 -0.4089
H 3.0751 -1.2794 -1.0369
C -1.1384 -1.5093 1.2674
H -1.7510 0.5120 1.5982
H 0.4399 1.5908 1.3404
H -1.2038 -2.9613 2.8531
H -2.7994 1.7407 -0.1141
H -2.8174 0.8633 -1.6606
C 1.8827 0.8496 -2.3250
C 0.2425 -1.4687 3.3815
H 2.2501 -1.8716 -2.5001
H -3.2904 0.0447 -0.1708
C -1.0755 -1.8815 2.7453
H 0.3716 3.8344 -2.8646
H -2.0922 -1.8300 0.8442

Structure: COc1ccccc1N(C)[C@H]1CCCSC1